## Conformers of 2-methoxymethylthiophene (COCc1cccs1) (calculated, gas phase, atoms numbered as in the SMILES, hydrogens last, ±0.1 kcal/mol)

| conformer | shape | ΔE (kcal/mol) |
| --- | --- | --- |
| 1 | C1-O2-C3-C4 66°; O2-C3-C4-C5 -122° | 0.00 |
| 2 | C1-O2-C3-C4 -180°; O2-C3-C4-C5 0° | 1.63 |